Geometry, computed (isolated molecules, Å, at the energy minimum)

**CO[C@H]1C[C@H](F)OC1=O, C5H7FO3**

Rotational constants (GHz): 2.992, 1.252, 0.997

16
CO[C@H]1C[C@H](F)OC1=O
C -2.15 1.17 -0.48
O -1.02 0.47 -0.98
C -0.25 -0.12 0.01
C 0.75 -1.10 -0.58
C 1.90 -1.02 0.40
F 1.67 -1.88 1.45
O 1.90 0.29 0.90
C 0.67 0.87 0.73
O 0.44 1.98 1.09
H -2.70 1.53 -1.34
H -1.85 2.01 0.15
H -2.79 0.49 0.10
H -0.88 -0.61 0.77
H 1.06 -0.72 -1.55
H 0.38 -2.12 -0.68
H 2.88 -1.24 0.01

**CO[C@H]1C[C@@H](F)OC1=O, C5H7FO3**

Rotational constants (GHz): 2.419, 1.490, 1.160

16
CO[C@H]1C[C@@H](F)OC1=O
C -1.16 -0.40 2.02
O -1.10 -0.29 0.60
C 0.18 -0.55 0.08
C 0.12 -0.53 -1.43
C 0.47 0.91 -1.78
F -0.66 1.67 -1.85
O 1.26 1.40 -0.73
C 1.13 0.62 0.39
O 1.67 0.88 1.42
H -2.20 -0.26 2.29
H -0.54 0.35 2.51
H -0.83 -1.40 2.33
H 0.60 -1.47 0.50
H -0.86 -0.80 -1.81
H 0.88 -1.19 -1.85
H 1.02 1.05 -2.70

**NN[C@]1(CCCc2nn[nH]n2)CC[C@H]1O, C8H16N6O**

Rotational constants (GHz): 0.962, 0.479, 0.439

31
NN[C@]1(CCCc2nn[nH]n2)CC[C@H]1O
N -0.43 -1.83 -1.56
N -0.52 -0.48 -1.10
C -0.96 -0.42 0.29
C 0.05 -1.06 1.23
C 1.46 -0.47 1.33
C 2.30 -0.48 0.05
C 2.09 0.69 -0.85
N 1.53 1.87 -0.48
N 1.54 2.64 -1.53
N 2.10 1.93 -2.48
N 2.48 0.71 -2.12
C -2.40 -0.91 0.61
C -2.61 0.36 1.46
C -1.44 1.00 0.71
O -0.63 1.84 1.47
H -1.35 -2.18 -1.82
H 0.15 -1.83 -2.38
H -1.18 0.05 -1.66
H 0.13 -2.11 0.94
H -0.38 -1.05 2.23
H 1.99 -1.08 2.06
H 1.43 0.53 1.74
H 3.36 -0.50 0.32
H 2.11 -1.39 -0.53
H 2.25 2.30 -3.40
H -3.03 -0.92 -0.28
H -2.49 -1.88 1.12
H -3.57 0.86 1.41
H -2.33 0.20 2.50
H -1.80 1.52 -0.19
H 0.13 2.10 0.92

**NN[C@]1(CCCc2nn[nH]n2)CC[C@@H]1O, C8H16N6O**

Rotational constants (GHz): 0.934, 0.503, 0.440

31
NN[C@]1(CCCc2nn[nH]n2)CC[C@@H]1O
N -0.04 1.35 -2.46
N -0.60 0.51 -1.45
C 0.40 -0.43 -0.95
C 1.65 0.20 -0.34
C 1.51 1.37 0.63
C 1.05 1.02 2.05
C -0.42 0.84 2.19
N -1.34 1.56 1.51
N -2.51 1.14 1.92
N -2.26 0.23 2.82
N -0.98 -0.01 3.04
C 0.72 -1.48 -2.04
C -0.39 -2.40 -1.49
C -0.39 -1.56 -0.20
O -1.64 -1.25 0.37
H 0.37 2.19 -2.06
H -0.80 1.65 -3.06
H -0.92 1.08 -0.66
H 2.25 0.54 -1.19
H 2.23 -0.60 0.13
H 2.49 1.84 0.71
H 0.84 2.14 0.22
H 1.35 1.83 2.72
H 1.55 0.12 2.41
H -2.99 -0.30 3.26
H 0.62 -1.12 -3.06
H 1.71 -1.90 -1.90
H -0.18 -3.46 -1.39
H -1.33 -2.26 -2.02
H 0.21 -2.01 0.59
H -2.14 -0.82 -0.32

**CP(C)NCOc1nc(S(C)(=O)=O)ns1, C6H12N3O3PS2**

Rotational constants (GHz): 0.669, 0.271, 0.229

27
CP(C)NCOc1nc(S(C)(=O)=O)ns1
C 1.06 -3.72 0.63
P -0.18 -3.06 -0.53
C 0.91 -1.94 -1.49
N -0.97 -1.98 0.54
C -2.25 -1.50 0.22
O -2.29 -0.59 -0.97
C -1.61 0.52 -0.83
N -0.96 0.91 0.23
C -0.38 2.10 -0.07
S 0.64 2.85 1.19
C 1.18 4.33 0.42
O -0.21 3.17 2.30
O 1.76 1.98 1.38
N -0.52 2.67 -1.23
S -1.48 1.65 -2.14
H 0.58 -4.35 1.37
H 1.60 -2.91 1.15
H 1.79 -4.32 0.08
H 1.48 -1.27 -0.84
H 1.62 -2.54 -2.07
H 0.32 -1.35 -2.19
H -0.40 -1.29 1.01
H -2.67 -0.93 1.04
H -2.90 -2.30 -0.10
H 0.32 4.95 0.19
H 1.75 4.09 -0.47
H 1.81 4.81 1.17

**COC[C@H](O)S, C3H8O2S**

Rotational constants (GHz): 4.552, 1.769, 1.469

14
COC[C@H](O)S
C -1.18 0.46 1.60
O -0.74 0.10 0.31
C 0.66 0.11 0.21
C 1.01 -0.24 -1.23
O 0.47 0.71 -2.11
S 0.57 -1.96 -1.62
H -2.27 0.44 1.59
H -0.85 1.47 1.86
H -0.81 -0.24 2.34
H 1.11 -0.61 0.90
H 1.05 1.11 0.43
H 2.09 -0.20 -1.36
H -0.47 0.77 -1.90
H -0.63 -1.91 -1.03